Electron affinities of radicals (computed, gas phase, 298.15 K, ±0.5 kcal/mol)

{"radical": "[C]#COCC1CCC1", "anion": "[C-]#COCC1CCC1", "electron_affinity_kcal_per_mol": 58.3}
{"radical": "[C]#CONC1CCCC1", "anion": "[C-]#CONC1CCCC1", "electron_affinity_kcal_per_mol": 58.3}
{"radical": "C#CO[N]C1CCCC1", "anion": "C#CO[N-]C1CCCC1", "electron_affinity_kcal_per_mol": 32.4}
{"radical": "[C]#COc1nnon1", "anion": "[C-]#COc1nnon1", "electron_affinity_kcal_per_mol": 84.4}